Calculated conformers of NC(=O)c1cccc(S(=O)(=O)NCC2CC2)c1 (gas phase, atoms numbered as in the SMILES, hydrogens last, machine-learned potential, ±0.1 kcal/mol)

conformer,shape,relative energy (kcal/mol)
1,H18-N1-C2-O3 -9°; N1-C2-C4-C5 -161°; C7-C8-S9-O10 27°; C8-S9-N12-C13 -62°; S9-N12-C13-C14 -177°,0.00
2,H18-N1-C2-O3 -159°; N1-C2-C4-C5 24°; C7-C8-S9-O10 -16°; C8-S9-N12-C13 64°; S9-N12-C13-C14 173°,0.75
3,H18-N1-C2-O3 -9°; N1-C2-C4-C5 24°; C7-C8-S9-O10 -141°; C8-S9-N12-C13 -61°; S9-N12-C13-C14 -179°,0.81
4,H18-N1-C2-O3 9°; N1-C2-C4-C5 160°; C7-C8-S9-O10 -157°; C8-S9-N12-C13 -63°; S9-N12-C13-C14 -169°,1.01
5,H18-N1-C2-O3 9°; N1-C2-C4-C5 160°; C7-C8-S9-O10 -10°; C8-S9-N12-C13 -89°; S9-N12-C13-C14 -85°,1.07